## Computed bonds broken and formed (isolated molecules, 298.15 K, bond dissociation enthalpies in kJ/mol, machine-learned potential, ±2 kJ/mol)

NCN1CCC(N)CC1 + methane, C -> CCN1CCC(N)CC1 + ammonia, N: ΔH -15 kJ/mol
  broken: C-N in NCN1CCC(N)CC1 336, C-H in methane, C 438
  formed: C-C in CCN1CCC(N)CC1 340, N-H in ammonia, N 449